**Geometry, computed (gas phase, Å, at the energy minimum)**

CN(/C=C\CCO)CS(C)(=O)=O, C7H15NO3S:

27
CN(/C=C\CCO)CS(C)(=O)=O C7H15NO3S
O 0.6139 0.2812 1.9993
C 0.0921 -1.1901 -0.1258
H -0.0341 -2.2491 -0.3529
H 3.0496 -1.1314 -1.6514
H -1.1381 2.1400 -2.5657
H -1.1497 -1.4818 3.3941
H -0.8338 -0.6515 -0.3023
C 0.4870 1.6986 -1.2757
O 1.2781 -2.1072 2.0723
O -1.7909 1.2792 0.6188
C 1.3660 0.7505 -0.9289
N 1.1787 -0.6455 -0.8773
H 2.1979 -2.4644 -0.8652
H -1.1784 0.5093 -1.9294
H -1.9680 -0.7656 1.9690
H 2.9741 -1.2240 0.1233
H -0.9049 1.3926 0.9869
C -1.8951 2.0334 -0.5776
C -1.2524 -1.5088 2.3115
H -2.9289 1.9363 -0.9045
C 2.4239 -1.4020 -0.8041
S 0.3408 -1.0953 1.6707
C -0.9480 1.5427 -1.6700
H -1.5160 -2.5118 1.9859
H 0.8635 2.7135 -1.2354
H -1.7043 3.0920 -0.3784
H 2.3770 1.0592 -0.6873

Rotational constants (GHz): 1.113, 0.708, 0.503

CP(C)[C@@H](C=O)/C=C/c1ccccc1, C12H15OP:

29
CP(C)[C@@H](C=O)/C=C/c1ccccc1 C12H15OP
H 1.2572 -0.2158 -1.3423
H -3.5066 1.0457 -0.1293
C 0.8574 0.1840 -0.4147
O -1.7565 3.3351 -0.7443
H 4.0209 -2.3850 1.7415
C 2.9972 -1.0485 3.0723
H 1.8170 0.3988 4.1332
P -2.4240 0.2020 -2.1331
H -0.2942 1.1907 -2.6059
H -0.6605 1.3772 0.4339
H 0.5855 1.1430 2.1492
C -0.9380 1.3050 -1.7290
H 2.7771 -1.6428 -0.2542
H -4.0551 -0.5789 -0.5433
C 2.0251 -0.0559 3.1749
H -0.9555 -1.6053 -1.3492
C 3.2655 -1.6175 1.8342
H -1.7473 3.0951 -2.7401
C -1.5089 2.6959 -1.7393
H 3.5420 -1.3684 3.9490
C 1.3252 0.3605 2.0527
C -1.5746 -1.4177 -2.2268
H -2.4910 -0.3595 0.2649
C -3.1784 0.0631 -0.4674
C -0.2299 0.9645 -0.4693
H -0.9588 -1.4617 -3.1243
C 1.5798 -0.2103 0.7997
C 2.5640 -1.1980 0.7095
H -2.3344 -2.1953 -2.3021

Rotational constants (GHz): 1.122, 0.294, 0.265

CP(C)[C@@H](C=O)/C=C\c1ccccc1, C12H15OP:

29
CP(C)[C@@H](C=O)/C=C\c1ccccc1 C12H15OP
C 2.9658 -1.0515 -1.0144
H 3.1736 0.8281 2.3442
H -0.1377 0.8591 -0.7246
C 1.8118 -0.8340 -0.2695
H -1.3042 0.6752 2.1024
H -3.5270 0.6327 -1.8669
C 0.6789 0.1301 1.7663
P -1.8766 -0.8186 -0.7048
O -2.6865 2.2436 0.6903
C 1.8678 -0.1372 0.9414
C -1.9111 1.8921 -0.1697
C 4.1939 -0.5831 -0.5620
H -2.1213 0.2498 -2.8888
C 4.2654 0.0929 0.6521
C -2.8109 -0.1416 -2.1412
H -3.3556 -0.9692 -2.5946
H -3.9581 -1.6800 0.1160
C -0.5469 0.4825 1.3535
H 5.0891 -0.7545 -1.1426
H -1.8848 2.4160 -1.1408
C 3.1144 0.3050 1.3985
H 2.9048 -1.5996 -1.9443
H -2.8710 -1.3100 1.4533
H 0.8404 0.0869 2.8376
C -0.9877 0.7166 -0.0543
H -3.7633 0.0037 0.6548
H 0.8695 -1.2408 -0.6107
H 5.2172 0.4513 1.0182
C -3.2499 -0.9458 0.5003

Rotational constants (GHz): 1.184, 0.328, 0.294